# Computed conformers (isolated molecules, atoms numbered as in the SMILES, hydrogens last, machine-learned potential, ±0.004 eV)

## NC/C(=N/O)[C@@H]1C[C@@H](C(=O)Oc2ccoc2)C1

conformer	shape	energy above the lowest (eV)
1	H18-N1-C2-C3 174°; N1-C2-C3-N4 108°; C3-N4-O5-H22 -178°; C2-C3-C6-C7 100°; C7-C8-C9-O10 89°	0.000
2	H18-N1-C2-C3 -69°; N1-C2-C3-N4 110°; C3-N4-O5-H22 -179°; C2-C3-C6-C7 99°; C7-C8-C9-O10 -132°	0.036
3	H18-N1-C2-C3 -58°; N1-C2-C3-N4 -4°; C3-N4-O5-H22 -178°; C2-C3-C6-C7 111°; C7-C8-C9-O10 8°	0.051
4	H18-N1-C2-C3 69°; N1-C2-C3-N4 -108°; C3-N4-O5-H22 178°; C2-C3-C6-C7 5°; C7-C8-C9-O10 6°	0.067
5	H18-N1-C2-C3 -59°; N1-C2-C3-N4 -5°; C3-N4-O5-H22 -179°; C2-C3-C6-C7 114°; C7-C8-C9-O10 -121°	0.080

## NC/C(=N\O)[C@@H]1C[C@H](C(=O)Oc2ccoc2)C1

conformer	shape	energy above the lowest (eV)
1	H18-N1-C2-C3 176°; N1-C2-C3-N4 76°; C3-N4-O5-H22 178°; C2-C3-C6-C7 47°; C7-C8-C9-O10 -46°	0.000
2	H18-N1-C2-C3 -59°; N1-C2-C3-N4 -71°; C3-N4-O5-H22 -177°; C2-C3-C6-C7 176°; C7-C8-C9-O10 -90°	0.021
3	H18-N1-C2-C3 -68°; N1-C2-C3-N4 78°; C3-N4-O5-H22 178°; C2-C3-C6-C7 -69°; C7-C8-C9-O10 -21°	0.021
4	H18-N1-C2-C3 58°; N1-C2-C3-N4 71°; C3-N4-O5-H22 177°; C2-C3-C6-C7 -68°; C7-C8-C9-O10 -69°	0.031
5	H18-N1-C2-C3 -59°; N1-C2-C3-N4 -69°; C3-N4-O5-H22 -178°; C2-C3-C6-C7 -66°; C7-C8-C9-O10 -99°	0.032

## NC/C(=N\O)[C@@H]1C[C@@H](C(=O)Oc2ccoc2)C1

conformer	shape	energy above the lowest (eV)
1	H18-N1-C2-C3 -176°; N1-C2-C3-N4 -74°; C3-N4-O5-H22 -178°; C2-C3-C6-C7 -64°; C7-C8-C9-O10 82°	0.000
2	H18-N1-C2-C3 -59°; N1-C2-C3-N4 -71°; C3-N4-O5-H22 -179°; C2-C3-C6-C7 175°; C7-C8-C9-O10 40°	0.006
3	H18-N1-C2-C3 57°; N1-C2-C3-N4 -66°; C3-N4-O5-H22 -177°; C2-C3-C6-C7 -72°; C7-C8-C9-O10 15°	0.008
4	H18-N1-C2-C3 175°; N1-C2-C3-N4 78°; C3-N4-O5-H22 179°; C2-C3-C6-C7 -77°; C7-C8-C9-O10 31°	0.010
5	H18-N1-C2-C3 57°; N1-C2-C3-N4 -66°; C3-N4-O5-H22 -177°; C2-C3-C6-C7 -73°; C7-C8-C9-O10 67°	0.014

## NC/C(=N/O)c1ncc(CN)o1

conformer	shape	energy above the lowest (eV)
1	H13-N1-C2-C3 69°; N1-C2-C3-N4 -106°; C3-N4-O5-H17 -2°; C2-C3-C6-N7 -174°; C8-C9-C10-N11 113°; hydrogen bond O5-H···N7 1.78 Å	0.000
2	H13-N1-C2-C3 -57°; N1-C2-C3-N4 0°; C3-N4-O5-H17 0°; C2-C3-C6-N7 -180°; C8-C9-C10-N11 -116°; hydrogen bond O5-H···N7 1.79 Å	0.011
3	H13-N1-C2-C3 173°; N1-C2-C3-N4 106°; C3-N4-O5-H17 2°; C2-C3-C6-N7 173°; C8-C9-C10-N11 112°; hydrogen bond O5-H···N7 1.78 Å	0.014
4	H13-N1-C2-C3 55°; N1-C2-C3-N4 -2°; C3-N4-O5-H17 0°; C2-C3-C6-N7 180°; C8-C9-C10-N11 -12°; hydrogen bond O5-H···N7 1.79 Å	0.032
5	H13-N1-C2-C3 58°; N1-C2-C3-N4 1°; C3-N4-O5-H17 0°; C2-C3-C6-N7 -179°; C8-C9-C10-N11 -114°; hydrogen bond O5-H···N7 1.79 Å	0.055

## NC/C(=N/c1ncn[nH]1)c1cccnc1

conformer	shape	energy above the lowest (eV)
1	H16-N1-C2-C3 -58°; N1-C2-C3-N4 -5°; C3-N4-C5-N6 -34°; C2-C3-C10-C11 -58°	0.000
2	H16-N1-C2-C3 -33°; N1-C2-C3-N4 10°; C3-N4-C5-N6 -36°; C2-C3-C10-C11 -57°	0.045
3	H16-N1-C2-C3 -57°; N1-C2-C3-N4 121°; C3-N4-C5-N6 -31°; C2-C3-C10-C11 127°	0.050
4	H16-N1-C2-C3 -61°; N1-C2-C3-N4 -115°; C3-N4-C5-N6 -22°; C2-C3-C10-C11 -114°	0.064
5	H16-N1-C2-C3 -67°; N1-C2-C3-N4 95°; C3-N4-C5-N6 42°; C2-C3-C10-C11 -135°	0.077

## NC/C(=N\c1ncn[nH]1)c1cccnc1

conformer	shape	energy above the lowest (eV)
1	H16-N1-C2-C3 -169°; N1-C2-C3-N4 -92°; C3-N4-C5-N6 31°; C2-C3-C10-C11 -25°	0.000
2	H16-N1-C2-C3 -67°; N1-C2-C3-N4 88°; C3-N4-C5-N6 -30°; C2-C3-C10-C11 -170°	0.001